Calculated vibrations (isolated molecules, harmonic)

**C=C(/C=C/CC)CN, C7H13N**

Frequencies (harmonic, cm-1): 56, 86, 128, 152, 180, 238, 304, 312, 355, 372, 468, 516, 600, 710, 778, 812, 854, 895, 913, 925, 927, 982, 994, 1051, 1097, 1129, 1156, 1188, 1272, 1295, 1320, 1336, 1364, 1395, 1403, 1413, 1446, 1489, 1490, 1506, 1513, 1661, 1669, 1704, 3028, 3036, 3038, 3073, 3074, 3114, 3121, 3132, 3148, 3152, 3240, 3506, 3591
Zero-point energy: 494.7 kJ/mol
Entropy at 298.15 K (vibrations below 60 cm^-1 counted as 60): 402.1 J/(mol K)
Rotational constants (GHz): 4.461, 0.846, 0.750

**C=C(/C=C\CC)CN, C7H13N**

Frequencies (harmonic, cm-1): 28, 79, 105, 163, 182, 239, 255, 280, 370, 410, 425, 611, 634, 731, 782, 809, 820, 884, 900, 926, 946, 989, 1000, 1046, 1100, 1106, 1133, 1159, 1265, 1285, 1300, 1342, 1363, 1389, 1414, 1444, 1461, 1489, 1493, 1507, 1513, 1666, 1681, 1691, 3026, 3038, 3040, 3089, 3096, 3114, 3120, 3121, 3141, 3143, 3233, 3492, 3576
Zero-point energy: 494.3 kJ/mol
Entropy at 298.15 K (vibrations below 60 cm^-1 counted as 60): 403.6 J/(mol K)
Rotational constants (GHz): 3.082, 1.117, 1.000

**C#Cc1nc(C)nn1C, C6H7N3**

Frequencies (harmonic, cm-1): 86, 90, 132, 136, 177, 274, 294, 378, 448, 555, 573, 634, 657, 685, 691, 730, 818, 1012, 1045, 1073, 1079, 1158, 1202, 1333, 1370, 1409, 1457, 1481, 1490, 1490, 1492, 1506, 1544, 1553, 2185, 3059, 3067, 3129, 3149, 3159, 3169, 3462
Zero-point energy: 325.6 kJ/mol
Entropy at 298.15 K (vibrations below 60 cm^-1 counted as 60): 388.9 J/(mol K)
Rotational constants (GHz): 3.250, 1.299, 0.939

**C=CC[C@@H]1CCC=C1COC, C10H16O**

Frequencies (harmonic, cm-1): 50, 74, 83, 95, 102, 139, 173, 231, 278, 294, 339, 387, 416, 432, 536, 613, 662, 713, 827, 842, 858, 915, 931, 940, 944, 982, 991, 1014, 1020, 1042, 1056, 1105, 1132, 1153, 1185, 1188, 1214, 1227, 1248, 1254, 1260, 1274, 1305, 1323, 1325, 1348, 1360, 1389, 1414, 1458, 1479, 1484, 1490, 1499, 1505, 1510, 1522, 1693, 1706, 2963, 2991, 3006, 3013, 3018, 3024, 3040, 3045, 3066, 3081, 3112, 3135, 3140, 3144, 3184, 3232
Zero-point energy: 629.4 kJ/mol
Entropy at 298.15 K (vibrations below 60 cm^-1 counted as 60): 456.3 J/(mol K)
Rotational constants (GHz): 1.296, 0.772, 0.517

**CSc1cccc(-c2ccccc2)c1, C13H12S**

Frequencies (harmonic, cm-1): 40, 56, 80, 97, 178, 189, 249, 272, 292, 338, 371, 413, 428, 455, 521, 592, 622, 628, 692, 708, 711, 752, 767, 804, 815, 860, 888, 911, 937, 975, 988, 990, 991, 1005, 1011, 1018, 1042, 1070, 1101, 1113, 1130, 1173, 1189, 1202, 1284, 1308, 1322, 1343, 1356, 1362, 1438, 1477, 1484, 1493, 1508, 1538, 1614, 1631, 1636, 1653, 3045, 3135, 3148, 3177, 3178, 3181, 3189, 3191, 3198, 3203, 3208, 3209
Zero-point energy: 551.3 kJ/mol
Entropy at 298.15 K (vibrations below 60 cm^-1 counted as 60): 461.3 J/(mol K)
Rotational constants (GHz): 1.243, 0.339, 0.275

**C[C@@H](c1cnccn1)[C@@H]1CCCCO[C@@H]1Nc1cnccn1, C16H21N5O**

Frequencies (harmonic, cm-1): 22, 29, 36, 47, 61, 71, 118, 136, 163, 185, 195, 212, 228, 255, 275, 302, 324, 346, 377, 412, 419, 424, 426, 473, 512, 534, 555, 569, 594, 610, 628, 636, 676, 730, 768, 786, 816, 826, 841, 848, 860, 867, 900, 924, 925, 942, 955, 958, 978, 991, 997, 1019, 1023, 1032, 1044, 1070, 1083, 1084, 1093, 1107, 1131, 1144, 1154, 1173, 1182, 1183, 1198, 1223, 1234, 1241, 1262, 1284, 1291, 1307, 1320, 1326, 1348, 1351, 1360, 1369, 1374, 1386, 1399, 1404, 1408, 1411, 1418, 1435, 1438, 1478, 1489, 1500, 1503, 1511, 1514, 1516, 1516, 1533, 1578, 1596, 1623, 1633, 3020, 3023, 3025, 3029, 3034, 3043, 3057, 3068, 3072, 3080, 3090, 3092, 3109, 3131, 3154, 3170, 3175, 3180, 3194, 3205, 3581
Zero-point energy: 954.6 kJ/mol
Entropy at 298.15 K (vibrations below 60 cm^-1 counted as 60): 594.8 J/(mol K)
Rotational constants (GHz): 0.470, 0.165, 0.136